Calculated positions (pm), relaxed molecules. Atoms in no particular order

atom  x (pm)  y (pm)  z (pm)
H1    -346.7  43.4    -120.5
C2    -242.7  21.7    -100.9
H3    113.8   -120.3  -47.7
C4    -27.6   -43.7   -196.0
H5    244.6   145.7   47.6
C6    -200.9  2.6     25.7
C7    -154.4  -2.0    -213.7
C8    164.4   101.6   107.2
H9    31.0    -77.4   -280.5
C10   215.4   -18.7   172.5
C11   255.7   -119.3  225.4
H12   138.1   174.7   183.8
H13   -272.1  3.7     107.3
C14   44.1    76.8    18.3
H15   -195.7  3.1     -313.5
H16   -39.0   -79.4   147.8
H17   6.2     166.0   -30.0
C18   34.5    -48.3   -63.1
H19   291.8   -207.2  272.5
C20   -60.1   -23.0   57.8

SMILES: C#CC[C@@H]1[C@H]2C=CC=C[C@H]21

atom  x (pm)  y (pm)  z (pm)
C1    -81.8   -165.1  68.2
H2    -297.5  162.5   62.4
C3    101.9   -25.2   -0.4
H4    -63.2   176.9   118.9
C5    -107.9  80.7    97.5
H6    202.5   295.9   -4.4
H7    191.5   -73.1   41.2
O8    191.0   133.4   -181.8
N9    -41.7   -198.7  -60.7
O10   102.6   -125.7  -223.4
H11   -286.6  -21.0   46.4
H12   -82.6   -274.7  -112.7
C13   -237.1  73.1    66.4
H14   27.8    -43.1   205.7
O15   -161.1  -227.8  133.3
C16   58.1    -118.6  -110.7
B17   153.0   115.9   -53.4
C18   -11.4   -35.2   104.4
H19   177.6   52.4    -233.2
O20   165.0   217.4   36.3

SMILES: C=C[C@H]1C(=O)NC(=O)[C@H]1B(O)O